Enthalpies of isomers, calculated (isolated molecules, 298.15 K, ±1 kJ/mol)

C12H25N5OS:

isomer: enthalpy above the lowest of these (kJ/mol)
- CC[C@@H]1CCN[C@@H](NC(=O)N[C@H]2CCCCNN2)S1: 17.4
- CC[C@@H]1CCN[C@H](NC(=O)N[C@H]2CCCCNN2)S1: 16.0
- CC[C@@H]1CCN[C@@H](NC(=O)N[C@@H]2CCCCNN2)S1: 5.6
- CC[C@@H]1CCN[C@H](NC(=O)N[C@@H]2CCCCNN2)S1: 0.0

C4H4N2O2:

- N#C/C(CC=O)=N\O: 0.8
- N#C/C(CC=O)=N/O: 0.0